## Bonds broken and formed, computed (gas phase, 298.15 K, bond dissociation enthalpies in kcal/mol, ±0.6 kcal/mol)

O=C(NC(F)CO)c1ccccc1 + F -> OCC(F)F + NC(=O)c1ccccc1: ΔH 4.5 kcal/mol
  broken: C-N in O=C(NC(F)CO)c1ccccc1 99.9, F-H in F 136.3
  formed: C-F in OCC(F)F 121.3, N-H in NC(=O)c1ccccc1 110.4